# Electron affinities of radicals (computed, gas phase, 298.15 K, ±0.5 kcal/mol)

| radical | anion | electron affinity (kcal/mol) |
| --- | --- | --- |
| N#CCC=N[CH]C(N)=O | N#CCC=N[CH-]C(N)=O | 51.4 |
| N#C[CH]C=NCC(N)=O | N#C[CH-]C=NCC(N)=O | 65.9 |
| CSc1cnc([S])nc1 | CSc1cnc([S-])nc1 | 67.8 |
| O=C(Br)[CH]CCl | O=C(Br)[CH-]CCl | 73.3 |
| N#CCC=NCC([NH])=O | N#CCC=NCC([NH-])=O | 78.6 |
| [C]#CC(C=C)SC#N | [C-]#CC(C=C)SC#N | 88.2 |